## Computed tautomers (gas phase, 298.15 K, machine-learned potential, ±0.4 kcal/mol)

tautomer A       tautomer B       ΔH (A to B) (kcal/mol)  ΔG (A to B) (kcal/mol)
OC=C1CC(CO)CO1   O=CC1CC(CO)CO1   -4.3                    -3.5
CN=C(C=C(N)O)OC  CN=C(CC(N)=O)OC  -13.2                   -14.2
CNC(=CC(=N)O)OC  CN=C(CC(N)=O)OC  -20.1                   -20.5
CN=C(CC(=N)O)OC  CN=C(CC(N)=O)OC  -12.2                   -12.5
CNC(=CC(N)=O)OC  CN=C(CC(N)=O)OC  0.1                     -0.6
NCOC(O)=NCCl     NCOC(=O)NCCl     -19.1                   -19.1
C1=NSC2=NCCC12   c1nsc2c1CCN2     -10.5                   -10.5
C1=C2CCN=C2SN1   c1nsc2c1CCN2     -13.6                   -12.9